Calculated interaction energies (gas phase, molecules kept rigid in the shapes that they have in contact, zero with the same shapes far apart, from a machine-learned potential, ±0.4 kJ/mol)

O=CC[SiH2]O and Oc1ccccc1 (phenol), Si···C:

distance (Å): interaction energy (kJ/mol)
3.19: -18
3.39: -36
3.59: -41
3.79: -38
3.99: -34
4.29: -26
4.59: -19
5.09: -12
5.59: -7
6.59: -3
7.59: -2
9.59: -1

O=C(CCl)NO and COC=O (methyl formate), C···C:

2.86: -10
3.06: -22
3.26: -25
3.46: -24
3.66: -21
3.96: -16
4.26: -12
4.76: -7
5.26: -5
6.26: -2
7.26: -1
9.26: 0

CCS(N)(=O)=O and NC=O (formamide), H···O:

1.44: -21
1.64: -55
1.84: -62
2.04: -59
2.24: -51
2.54: -39
2.84: -29
3.34: -18
3.84: -12
4.84: -6
5.84: -3
7.84: -1

c1ccoc1 (furan) and CSSC (dimethyl disulfide), C···S:

3.38: -8
3.58: -14
3.78: -15
3.98: -14
4.18: -12
4.48: -10
4.78: -7
5.28: -4
5.78: -3
6.78: -1
7.78: -1
9.78: 0

CC(=O)[C@@H](N)O and Clc1ccccc1 (chlorobenzene), C···Cl:

3.12: -14
3.32: -23
3.52: -25
3.72: -23
3.92: -21
4.22: -17
4.52: -13
5.02: -8
5.52: -5
6.52: -2
7.52: -1
9.52: 0

CC(=O)CCCl and c1ccccc1 (benzene), Cl···C:

3.42: -15
3.62: -22
3.82: -24
4.02: -23
4.22: -21
4.52: -17
4.82: -13
5.32: -9
5.82: -6
6.82: -2
7.82: -1
9.82: 0